**Computed proton affinities of C#CCNS(=O)(=O)C[N+](=O)[O-] (gas phase, 298.15 K, ±2 kJ/mol)**

ion formed,atom,proton affinity (kJ/mol)
C#CCNS(=O)(=[OH+])C[N+](=O)[O-],O,766